# Computed isomers (isolated molecules, 298.15 K, machine-learned potential, ±0.9 kcal/mol)

## C17H19Cl

isomer: ΔH relative to the lowest isomer listed (kcal/mol)
CC(C)(C)c1cc(Cl)cc(Cc2ccccc2)c1: 0.0
CC(C)(C)c1cccc(Cc2ccc(Cl)cc2)c1: 0.5
CC(C)(C)[C@@H](c1ccccc1)c1ccc(Cl)cc1: 4.7

## C11H13ClN6O4

CC(C)N(N)c1cc(NC(=O)n2ncc(Cl)n2)oc1C(=O)O: 0.0
COC(=O)[C@@H]1NC[C@H](NC(=O)[C@@H](Cl)CC#Cc2nn[nH]n2)O1: 20.6